# Electron affinities of radicals, computed (gas phase, 298.15 K, ±2 kJ/mol)

radical: anion; electron affinity (kJ/mol)
- CP(C)COC[CH]C#N: CP(C)COC[CH-]C#N; 196.5